**Isomers of C9H14N2O (computed, gas phase, 298.15 K, from a machine-learned potential, ±0.9 kJ/mol)**

| isomer | enthalpy above the lowest of these (kJ/mol) |
| --- | --- |
| CO/C(CC#N)=N\CC1CCC1 | 18 |
| CO/C(CC#N)=N/CC1CCC1 | 0 |